## Computed bond lengths and angles of c1nnnc2cc(CO[C@H]3[C@H]4CCCC[C@H]4[C@H]4CCC[C@@H]43)ncc12 (gas phase, atoms numbered as in the SMILES, hydrogens last)

| bond | length (Å) |
| --- | --- |
| C1:N2 | 1.309 |
| N2:N3 | 1.375 |
| N3:N4 | 1.284 |
| N4:C5 | 1.374 |
| C5:C6 | 1.405 |
| C6:C7 | 1.374 |
| C7-C8 | 1.498 |
| C8-O9 | 1.404 |
| O9-C10 | 1.424 |
| C10-C11 | 1.574 |
| C11-C12 | 1.529 |
| C12-C13 | 1.524 |
| C13-C14 | 1.522 |
| C14-C15 | 1.523 |
| C15-C16 | 1.530 |
| C16-C17 | 1.527 |
| C17-C18 | 1.520 |
| C18-C19 | 1.558 |
| C19-C20 | 1.559 |
| C20-C21 | 1.519 |
| C7:N22 | 1.365 |
| N22:C23 | 1.310 |
| C23:C24 | 1.414 |
| C24:C1 | 1.407 |
| C24:C5 | 1.393 |
| C21-C10 | 1.512 |
| C16-C11 | 1.561 |
| C21-C17 | 1.520 |
| C1-H25 | 1.084 |
| C6-H26 | 1.079 |
| C8-H27 | 1.096 |
| C8-H28 | 1.096 |
| C10-H29 | 1.096 |
| C11-H30 | 1.093 |
| C12-H31 | 1.091 |
| C12-H32 | 1.094 |
| C13-H33 | 1.093 |
| C13-H34 | 1.091 |
| C14-H35 | 1.095 |
| C14-H36 | 1.091 |
| C15-H37 | 1.092 |
| C15-H38 | 1.093 |
| C16-H39 | 1.093 |
| C17-H40 | 1.099 |
| C18-H41 | 1.091 |
| C18-H42 | 1.089 |
| C19-H43 | 1.089 |
| C19-H44 | 1.089 |
| C20-H45 | 1.088 |
| C20-H46 | 1.092 |
| C21-H47 | 1.095 |
| C23-H48 | 1.084 |

| angle | value (degrees) |
| --- | --- |
| N2-C1-C24 | 122.5 |
| C1-N2-N3 | 119.1 |
| N2-N3-N4 | 122.3 |
| N3-N4-C5 | 120.1 |
| N4-C5-C6 | 120.1 |
| N4-C5-C24 | 120.8 |
| C6-C5-C24 | 119.2 |
| C5-C6-C7 | 117.6 |
| C6-C7-C8 | 122.4 |
| C6-C7-N22 | 123.8 |
| C8-C7-N22 | 113.8 |
| C7-C8-O9 | 109.9 |
| C8-O9-C10 | 113.2 |
| O9-C10-C11 | 114.1 |